Distorted molecules: calculated forces (kcal/mol/Å, ±0.2) and positions (Å); atoms in the order of the SMILES, hydrogens last

**CC(C)/C=C/C(=O)OCF**

Energy above the relaxed shape: 41.2 kcal/mol

atom Fx Fy Fz x y z
C1 106.5 51.9 -54.8 -2.483 -1.549 -0.398
C2 39.0 -23.9 56.8 -1.511 -0.973 0.612
C3 4.8 84.9 -24.5 -1.094 -2.142 1.699
C4 49.5 -52.4 -70.7 -0.231 -0.462 0.071
C5 -123.1 11.0 80.6 0.338 0.749 0.123
C6 186.7 0.3 -118.2 1.439 1.155 -0.543
O7 -64.8 43.1 57.6 2.192 0.453 -1.297
O8 -68.7 -38.2 48.9 1.842 2.506 -0.349
C9 20.1 -111.8 -95.1 2.926 2.988 -0.961
F10 10.0 8.6 5.2 2.515 3.363 -2.243
H11 -92.4 -39.4 49.6 -3.296 -1.883 0.036
H12 -4.6 -7.4 -4.3 -2.724 -0.738 -1.089
H13 -6.9 3.0 0.0 -1.966 -2.348 -0.943
H14 -20.6 3.1 4.2 -1.873 -0.139 1.193
H15 -36.1 -19.6 22.0 -1.985 -2.468 2.113
H16 -6.3 2.3 -2.1 -0.413 -1.758 2.463
H17 20.1 -40.1 -25.2 -0.598 -2.886 1.185
H18 -30.8 27.5 29.7 0.400 -1.206 -0.593
H19 17.2 -9.4 -12.9 -0.231 1.510 0.713
H20 28.1 64.8 38.9 3.254 3.797 -0.468
H21 -27.8 41.9 14.3 3.703 2.129 -1.154

**C=C/C=C(\C(=O)O)C(C)C**

Energy above the relaxed shape: 9.6 kcal/mol

atom Fx Fy Fz x y z
C1 -42.5 3.9 -2.7 -3.538 0.481 -0.107
C2 21.0 -0.9 8.5 -2.378 0.614 0.513
C3 -45.1 -20.7 -43.5 -1.159 0.032 -0.047
C4 22.8 21.3 16.8 0.073 0.051 0.431
C5 -12.1 -35.5 -21.0 0.401 0.796 1.708
O6 -25.5 41.3 14.3 -0.261 1.648 2.196
O7 23.9 -42.9 -44.7 1.455 0.304 2.342
C8 47.6 -52.3 -13.1 1.209 -0.565 -0.267
C9 -30.6 35.4 28.8 2.244 0.441 -0.778
C10 -44.8 23.7 18.1 0.874 -1.521 -1.442
H11 18.5 -5.4 -3.6 -4.479 0.903 0.295
H12 5.8 0.0 -1.7 -3.664 -0.069 -1.031
H13 0.2 0.4 -2.6 -2.310 1.148 1.450
H14 9.7 23.7 39.7 -1.350 -0.552 -1.029
H15 2.4 29.4 45.7 1.557 0.744 3.147
H16 -9.9 14.4 -8.7 1.747 -1.224 0.468
H17 -1.1 -8.4 -13.1 2.567 1.105 0.054
H18 21.4 -15.3 -10.2 3.093 -0.018 -1.200
H19 3.7 -0.5 -0.2 1.763 1.076 -1.529
H20 4.2 -4.2 2.8 0.394 -0.959 -2.258
H21 5.1 2.7 -2.7 0.159 -2.290 -1.118
H22 25.4 -10.2 -7.0 1.734 -1.993 -1.825